**Heats of reaction (computed, isolated molecules, 298.15 K, machine-learned potential, ±0.6 kcal/mol)**

| reaction | type | ΔH (kcal/mol) | ΔG (kcal/mol) | log10 K |
| --- | --- | --- | --- | --- |
| O=C(O)C=Cc1ccco1 + O -> O=CC=Cc1ccco1 + OO | reverse of the oxidation of the C(=O)-H group with hydrogen peroxide | 87.0 | 85.7 | -62.8 |
| O=CC=Cc1cc([N+](=O)[O-])co1 + O -> O=CC=Cc1ccco1 + O[N+](=O)[O-] | reverse of the nitration of the aromatic ring with nitric acid | 24.6 | 23.6 | -17.3 |
| OCC=Cc1ccco1 -> O=CC=Cc1ccco1 + [H][H] | reverse of the hydrogenation of the C=O bond | 13.2 | 4.9 | -3.6 |
| O=CC=Cc1cc(Cl)co1 + Cl -> O=CC=Cc1ccco1 + ClCl | reverse of the chlorination of the aromatic ring | 25.3 | 24.9 | -18.2 |
| O=CC(Br)Cc1ccco1 -> O=CC=Cc1ccco1 + Br | reverse of the addition of hydrogen bromide to the C=C bond | 8.6 | -1.8 | 1.3 |
| O=CC1CC=CCC1c1ccco1 -> O=CC=Cc1ccco1 + C=CC=C | reverse of the Diels-Alder reaction with 1,3-butadiene | 32.9 | 18.1 | -13.3 |
| C=O + CC=Cc1ccco1 -> O=CC=Cc1ccco1 + C | reverse of the exchange of groups with methane | -13.3 | -11.8 | 8.7 |
| O=CCC(O)c1ccco1 -> O=CC=Cc1ccco1 + O | reverse of the addition of water to the C=C bond | 3.6 | -7.7 | 5.6 |
| O=P(O)(O)CC(O)Br -> O=P(O)(O)C=CBr + O | reverse of the addition of water to the C=C bond | 16.2 | 4.3 | -3.2 |
| O=P(O)(O)CCBr -> O=P(O)(O)C=CBr + [H][H] | reverse of the hydrogenation of the C=C bond | 32.1 | 23.8 | -17.5 |
| O=P(O)(O)CC(Br)Br -> O=P(O)(O)C=CBr + Br | reverse of the addition of hydrogen bromide to the C=C bond | 15.1 | 4.5 | -3.3 |
| O=P(O)(O)C(Cl)CBr -> O=P(O)(O)C=CBr + Cl | reverse of the addition of hydrogen chloride to the C=C bond | 12.1 | 1.4 | -1.0 |
| O=P(O)(O)C(Br)C(Br)Br -> O=P(O)(O)C=CBr + BrBr | reverse of the addition of bromine to the C=C bond | 20.9 | 8.6 | -6.3 |
| O=P(O)(O)C(Br)CBr -> O=P(O)(O)C=CBr + Br | reverse of the addition of hydrogen bromide to the C=C bond | 14.3 | 3.2 | -2.3 |
| O=P(O)(O)CC(Cl)Br -> O=P(O)(O)C=CBr + Cl | reverse of the addition of hydrogen chloride to the C=C bond | 13.6 | 3.0 | -2.2 |
| O=P(O)(O)C(O)CBr -> O=P(O)(O)C=CBr + O | reverse of the addition of water to the C=C bond | 9.9 | -1.4 | 1.0 |
| O=S(=O)(O)OC1CC=CCC1Cl -> O=S(=O)(O)OC=CCl + C=CC=C | reverse of the Diels-Alder reaction with 1,3-butadiene | 48.1 | 32.9 | -24.2 |
| O=S(=O)(O)OC(O)CCl -> O=S(=O)(O)OC=CCl + O | reverse of the addition of water to the C=C bond | 21.6 | 10.0 | -7.3 |
| O=S(=O)(O)OC(Br)CCl -> O=S(=O)(O)OC=CCl + Br | reverse of the addition of hydrogen bromide to the C=C bond | 17.6 | 6.6 | -4.8 |
| O=S(=O)(O)OC(Cl)CCl -> O=S(=O)(O)OC=CCl + Cl | reverse of the addition of hydrogen chloride to the C=C bond | 16.2 | 5.3 | -3.9 |
| O=S(=O)(O)OC(Br)C(Cl)Br -> O=S(=O)(O)OC=CCl + BrBr | reverse of the addition of bromine to the C=C bond | 22.3 | 10.4 | -7.6 |
| O=S(=O)(O)OCCCl -> O=S(=O)(O)OC=CCl + [H][H] | reverse of the hydrogenation of the C=C bond | 32.6 | 23.9 | -17.5 |
| O=S(=O)(O)OCC(Cl)Br -> O=S(=O)(O)OC=CCl + Br | reverse of the addition of hydrogen bromide to the C=C bond | 15.4 | 4.4 | -3.2 |
| O=S(=O)(O)OCC(O)Cl -> O=S(=O)(O)OC=CCl + O | reverse of the addition of water to the C=C bond | 16.4 | 4.1 | -3.0 |
| O=S(=O)(O)OC(Br)CF -> O=S(=O)(O)OC=CF + Br | reverse of the addition of hydrogen bromide to the C=C bond | 18.5 | 7.0 | -5.1 |
| O=S(=O)(O)OC(Cl)CF -> O=S(=O)(O)OC=CF + Cl | reverse of the addition of hydrogen chloride to the C=C bond | 17.2 | 5.7 | -4.2 |
| O=S(=O)(O)OC1CC=CCC1F -> O=S(=O)(O)OC=CF + C=CC=C | reverse of the Diels-Alder reaction with 1,3-butadiene | 51.1 | 35.6 | -26.1 |
| O=S(=O)(O)OCCF -> O=S(=O)(O)OC=CF + [H][H] | reverse of the hydrogenation of the C=C bond | 34.8 | 25.3 | -18.6 |
| O=S(=O)(O)O + OC=CF -> O=S(=O)(O)OC=CF + O | reverse of the hydrolysis of the sulfonate or sulfate | 3.0 | 3.8 | -2.8 |
| O=S(=O)(O)OCC(F)Br -> O=S(=O)(O)OC=CF + Br | reverse of the addition of hydrogen bromide to the C=C bond | 19.8 | 8.7 | -6.4 |
| O=S(=O)(O)OC(Br)C(F)Br -> O=S(=O)(O)OC=CF + BrBr | reverse of the addition of bromine to the C=C bond | 26.4 | 14.6 | -10.7 |
| O=S(=O)(O)OCC(F)Cl -> O=S(=O)(O)OC=CF + Cl | reverse of the addition of hydrogen chloride to the C=C bond | 18.9 | 7.9 | -5.8 |
| O=[N+]([O-])CC(Br)B(O)O -> O=[N+]([O-])C=CB(O)O + Br | reverse of the addition of hydrogen bromide to the C=C bond | 17.3 | 6.5 | -4.8 |
| O=[N+]([O-])C(O)CB(O)O -> O=[N+]([O-])C=CB(O)O + O | reverse of the addition of water to the C=C bond | 15.6 | 4.6 | -3.4 |
| O=[N+]([O-])C(Cl)CB(O)O -> O=[N+]([O-])C=CB(O)O + Cl | reverse of the addition of hydrogen chloride to the C=C bond | 11.1 | 0.9 | -0.7 |
| O=[N+]([O-])CC(O)B(O)O -> O=[N+]([O-])C=CB(O)O + O | reverse of the addition of water to the C=C bond | 11.0 | 0.0 | 0.0 |
| O=[N+]([O-])CCB(O)O -> O=[N+]([O-])C=CB(O)O + [H][H] | reverse of the hydrogenation of the C=C bond | 30.7 | 22.1 | -16.2 |
| O=[N+]([O-])C(Br)C(Br)B(O)O -> O=[N+]([O-])C=CB(O)O + BrBr | reverse of the addition of bromine to the C=C bond | 21.1 | 10.4 | -7.6 |
| O=[N+]([O-])C(Br)CB(O)O -> O=[N+]([O-])C=CB(O)O + Br | reverse of the addition of hydrogen bromide to the C=C bond | 13.1 | 2.4 | -1.8 |
| NC=CB(O)O + 2 O -> O=[N+]([O-])C=CB(O)O + 3 [H][H] | reverse of the reduction of the nitro group with hydrogen | 114.6 | 111.5 | -81.7 |
| O=[N+]([O-])C(Br)C(Br)C(F)F -> O=[N+]([O-])C=CC(F)F + BrBr | reverse of the addition of bromine to the C=C bond | 20.8 | 9.1 | -6.6 |
| C=C[N+](=O)[O-] + CC(F)F -> O=[N+]([O-])C=CC(F)F + C | reverse of the exchange of groups with methane | 1.9 | 3.7 | -2.7 |
| O=[N+]([O-])C(Cl)CC(F)F -> O=[N+]([O-])C=CC(F)F + Cl | reverse of the addition of hydrogen chloride to the C=C bond | 14.3 | 3.6 | -2.6 |
| CC=C[N+](=O)[O-] + FCF -> O=[N+]([O-])C=CC(F)F + C | reverse of the exchange of groups with methane | -1.8 | 0.0 | 0.0 |
| O=[N+]([O-])C(Br)CC(F)F -> O=[N+]([O-])C=CC(F)F + Br | reverse of the addition of hydrogen bromide to the C=C bond | 16.0 | 5.2 | -3.8 |
| O=[N+]([O-])CCC(F)F -> O=[N+]([O-])C=CC(F)F + [H][H] | reverse of the hydrogenation of the C=C bond | 34.3 | 25.8 | -18.9 |
| O=[N+]([O-])C=CC(F)(F)Cl + Cl -> O=[N+]([O-])C=CC(F)F + ClCl | reverse of the chlorination of a saturated carbon | 28.6 | 27.8 | -20.3 |
| O=[N+]([O-])CC(Br)C(F)F -> O=[N+]([O-])C=CC(F)F + Br | reverse of the addition of hydrogen bromide to the C=C bond | 17.9 | 7.0 | -5.2 |
| CCCC=C[N+](=O)[O-] -> O=[N+]([O-])C=CC1CC1 + [H][H] | reverse of the opening of the three-membered ring with hydrogen | 36.4 | 28.8 | -21.1 |
| CC(C)C=C[N+](=O)[O-] -> O=[N+]([O-])C=CC1CC1 + [H][H] | reverse of the opening of the three-membered ring with hydrogen | 37.9 | 30.0 | -22.0 |
| O=[N+]([O-])C(Br)CC1CC1 -> O=[N+]([O-])C=CC1CC1 + Br | reverse of the addition of hydrogen bromide to the C=C bond | 13.2 | 2.3 | -1.7 |
| O=[N+]([O-])C(Cl)CC1CC1 -> O=[N+]([O-])C=CC1CC1 + Cl | reverse of the addition of hydrogen chloride to the C=C bond | 11.6 | 0.7 | -0.5 |
| O=[N+]([O-])CCC1CC1 -> O=[N+]([O-])C=CC1CC1 + [H][H] | reverse of the hydrogenation of the C=C bond | 30.2 | 21.4 | -15.7 |
| O=[N+]([O-])C=CC1(Cl)CC1 + Cl -> O=[N+]([O-])C=CC1CC1 + ClCl | reverse of the chlorination of a saturated carbon | 27.0 | 26.3 | -19.3 |
| O=[N+]([O-])CC(Cl)C1CC1 -> O=[N+]([O-])C=CC1CC1 + Cl | reverse of the addition of hydrogen chloride to the C=C bond | 15.3 | 4.5 | -3.3 |
| O=[N+]([O-])C1CC=CCC1C1CC1 -> O=[N+]([O-])C=CC1CC1 + C=CC=C | reverse of the Diels-Alder reaction with 1,3-butadiene | 43.2 | 28.1 | -20.6 |
| O=[N+]([O-])CC(O)CO -> O=[N+]([O-])C=CCO + O | reverse of the addition of water to the C=C bond | 13.6 | 1.8 | -1.3 |
| O=[N+]([O-])C1CC=CCC1CO -> O=[N+]([O-])C=CCO + C=CC=C | reverse of the Diels-Alder reaction with 1,3-butadiene | 43.3 | 28.4 | -20.8 |
| O=[N+]([O-])CC(Cl)CO -> O=[N+]([O-])C=CCO + Cl | reverse of the addition of hydrogen chloride to the C=C bond | 15.9 | 4.8 | -3.5 |
| C=C[N+](=O)[O-] + CCO -> O=[N+]([O-])C=CCO + C | reverse of the exchange of groups with methane | -4.8 | -3.1 | 2.2 |
| CC=C[N+](=O)[O-] + CO -> O=[N+]([O-])C=CCO + C | reverse of the exchange of groups with methane | -4.1 | -2.1 | 1.6 |
| O=[N+]([O-])C(Br)CCO -> O=[N+]([O-])C=CCO + Br | reverse of the addition of hydrogen bromide to the C=C bond | 13.9 | 3.2 | -2.3 |
| O=[N+]([O-])CCCO -> O=[N+]([O-])C=CCO + [H][H] | reverse of the hydrogenation of the C=C bond | 31.3 | 22.6 | -16.6 |
| NC=CCO + 2 O -> O=[N+]([O-])C=CCO + 3 [H][H] | reverse of the reduction of the nitro group with hydrogen | 110.3 | 106.5 | -78.1 |
| O=[N+]([O-])OC(Br)C(Br)[N+](=O)[O-] -> O=[N+]([O-])C=CO[N+](=O)[O-] + BrBr | reverse of the addition of bromine to the C=C bond | 21.3 | 9.6 | -7.1 |
| O=[N+]([O-])OCC(Cl)[N+](=O)[O-] -> O=[N+]([O-])C=CO[N+](=O)[O-] + Cl | reverse of the addition of hydrogen chloride to the C=C bond | 12.5 | 1.4 | -1.1 |
| O=[N+]([O-])OC1CC=CCC1[N+](=O)[O-] -> O=[N+]([O-])C=CO[N+](=O)[O-] + C=CC=C | reverse of the Diels-Alder reaction with 1,3-butadiene | 47.4 | 32.4 | -23.8 |
| O=[N+]([O-])C=CO + O[N+](=O)[O-] -> O=[N+]([O-])C=CO[N+](=O)[O-] + O | reverse of the hydrolysis of the nitrate | 9.9 | 10.1 | -7.4 |
| O=[N+]([O-])CC(Cl)O[N+](=O)[O-] -> O=[N+]([O-])C=CO[N+](=O)[O-] + Cl | reverse of the addition of hydrogen chloride to the C=C bond | 16.4 | 5.5 | -4.1 |
| O=[N+]([O-])CCO[N+](=O)[O-] -> O=[N+]([O-])C=CO[N+](=O)[O-] + [H][H] | reverse of the hydrogenation of the C=C bond | 33.0 | 24.0 | -17.6 |
| O=[N+]([O-])CC(O)O[N+](=O)[O-] -> O=[N+]([O-])C=CO[N+](=O)[O-] + O | reverse of the addition of water to the C=C bond | 19.9 | 8.2 | -6.0 |
| NC=CO[N+](=O)[O-] + 2 O -> O=[N+]([O-])C=CO[N+](=O)[O-] + 3 [H][H] | reverse of the reduction of the nitro group with hydrogen | 114.5 | 111.2 | -81.5 |
| NC=C[SiH3] + 2 O -> O=[N+]([O-])C=C[SiH3] + 3 [H][H] | reverse of the reduction of the nitro group with hydrogen | 111.8 | 109.0 | -79.9 |
| O=[N+]([O-])C(Br)C[SiH3] -> O=[N+]([O-])C=C[SiH3] + Br | reverse of the addition of hydrogen bromide to the C=C bond | 12.1 | 2.3 | -1.7 |
| O=[N+]([O-])CC([SiH3])Cl -> O=[N+]([O-])C=C[SiH3] + Cl | reverse of the addition of hydrogen chloride to the C=C bond | 11.3 | 1.4 | -1.0 |
| O=[N+]([O-])C(O)C[SiH3] -> O=[N+]([O-])C=C[SiH3] + O | reverse of the addition of water to the C=C bond | 14.2 | 3.9 | -2.9 |
| O=[N+]([O-])CC([SiH3])Br -> O=[N+]([O-])C=C[SiH3] + Br | reverse of the addition of hydrogen bromide to the C=C bond | 14.1 | 4.2 | -3.1 |
| O=[N+]([O-])CC(O)[SiH3] -> O=[N+]([O-])C=C[SiH3] + O | reverse of the addition of water to the C=C bond | 6.5 | -4.1 | 3.0 |
| O=[N+]([O-])C(Br)C([SiH3])Br -> O=[N+]([O-])C=C[SiH3] + BrBr | reverse of the addition of bromine to the C=C bond | 20.7 | 10.1 | -7.4 |
| O=[N+]([O-])C(Cl)C[SiH3] -> O=[N+]([O-])C=C[SiH3] + Cl | reverse of the addition of hydrogen chloride to the C=C bond | 10.6 | 0.8 | -0.6 |
| O=[N+]([O-])NCC(O)Cl -> O=[N+]([O-])NC=CO + Cl | reverse of the addition of hydrogen chloride to the C=C bond | 15.1 | 5.0 | -3.6 |
| O=[N+]([O-])NC(O)CO -> O=[N+]([O-])NC=CO + O | reverse of the addition of water to the C=C bond | 11.8 | 0.7 | -0.5 |
| O=[N+]([O-])NC(Cl)CO -> O=[N+]([O-])NC=CO + Cl | reverse of the addition of hydrogen chloride to the C=C bond | 9.5 | -0.7 | 0.5 |
| O=[N+]([O-])NCCO -> O=[N+]([O-])NC=CO + [H][H] | reverse of the hydrogenation of the C=C bond | 26.4 | 18.4 | -13.5 |
| O=[N+]([O-])NC(Br)CO -> O=[N+]([O-])NC=CO + Br | reverse of the addition of hydrogen bromide to the C=C bond | 12.8 | 2.7 | -2.0 |
| O=[N+]([O-])NC(Br)C(O)Br -> O=[N+]([O-])NC=CO + BrBr | reverse of the addition of bromine to the C=C bond | 26.9 | 15.8 | -11.6 |
| O=[N+]([O-])NCC(O)Br -> O=[N+]([O-])NC=CO + Br | reverse of the addition of hydrogen bromide to the C=C bond | 16.3 | 6.2 | -4.5 |
| O=[N+]([O-])NC1CC=CCC1O -> O=[N+]([O-])NC=CO + C=CC=C | reverse of the Diels-Alder reaction with 1,3-butadiene | 40.1 | 26.0 | -19.0 |
| O=[N+]([O-])OC1CC=CCC1C1CC1 -> O=[N+]([O-])OC=CC1CC1 + C=CC=C | reverse of the Diels-Alder reaction with 1,3-butadiene | 42.7 | 27.3 | -20.0 |
| CCCC=CO[N+](=O)[O-] -> O=[N+]([O-])OC=CC1CC1 + [H][H] | reverse of the opening of the three-membered ring with hydrogen | 35.5 | 27.5 | -20.2 |
| CC(C)C=CO[N+](=O)[O-] -> O=[N+]([O-])OC=CC1CC1 + [H][H] | reverse of the opening of the three-membered ring with hydrogen | 36.4 | 28.7 | -21.0 |
| C=CO[N+](=O)[O-] + CC1CC1 -> O=[N+]([O-])OC=CC1CC1 + C | reverse of the exchange of groups with methane | -6.0 | -3.9 | 2.9 |
| O=[N+]([O-])OC(Br)CC1CC1 -> O=[N+]([O-])OC=CC1CC1 + Br | reverse of the addition of hydrogen bromide to the C=C bond | 16.8 | 5.8 | -4.2 |
| O=[N+]([O-])OCC(Cl)C1CC1 -> O=[N+]([O-])OC=CC1CC1 + Cl | reverse of the addition of hydrogen chloride to the C=C bond | 15.4 | 4.0 | -2.9 |
| OC=CC1CC1 + O[N+](=O)[O-] -> O=[N+]([O-])OC=CC1CC1 + O | reverse of the hydrolysis of the nitrate | -0.8 | -0.1 | 0.1 |
| O=[N+]([O-])OC(Cl)CC1CC1 -> O=[N+]([O-])OC=CC1CC1 + Cl | reverse of the addition of hydrogen chloride to the C=C bond | 15.6 | 4.6 | -3.4 |